## Computed conformers (gas phase, atoms numbered as in the SMILES, hydrogens last, from a machine-learned potential, ±0.1 kcal/mol)

### CN(C)[C@@H]1C[C@H](F)CC[C@H]1NN

conformer	shape	relative energy (kcal/mol)
1	C1-N2-C4-C5 -76°; C9-C10-N11-N12 -74°; C10-N11-N12-H29 152°; N2 on C4 equatorial; F7 on C6 equatorial; N11 on C10 equatorial; hydrogen bond N11-H···N2 2.28 Å	0.00
2	C1-N2-C4-C5 -77°; C9-C10-N11-N12 -155°; C10-N11-N12-H29 40°; N2 on C4 equatorial; F7 on C6 equatorial; N11 on C10 equatorial	1.89
3	C1-N2-C4-C5 -148°; C9-C10-N11-N12 68°; C10-N11-N12-H29 96°; N2 on C4 equatorial; F7 on C6 equatorial; N11 on C10 equatorial	3.78
4	C1-N2-C4-C5 82°; C9-C10-N11-N12 -61°; C10-N11-N12-H29 -152°; N2 on C4 equatorial; F7 on C6 equatorial; N11 on C10 equatorial	3.84
5	C1-N2-C4-C5 -62°; C9-C10-N11-N12 70°; C10-N11-N12-H29 92°; N2 on C4 equatorial; F7 on C6 equatorial; N11 on C10 equatorial	5.32

### CN(C)[C@H]1C[C@H](/N=N/c2cccc3c2ccc2ncccc23)C1

conformer	shape	relative energy (kcal/mol)
1	C1-N2-C4-C5 -170°; C5-C6-N7-N8 134°; N7-N8-C9-C10 -23°	0.00
2	C1-N2-C4-C5 -171°; C5-C6-N7-N8 -97°; N7-N8-C9-C10 -18°	0.98
3	C1-N2-C4-C5 -169°; C5-C6-N7-N8 129°; N7-N8-C9-C10 -16°	1.29
4	C1-N2-C4-C5 -169°; C5-C6-N7-N8 14°; N7-N8-C9-C10 -15°	1.46
5	C1-N2-C4-C5 76°; C5-C6-N7-N8 131°; N7-N8-C9-C10 -24°	2.02